## Computed reaction enthalpies from bond strengths (isolated molecules, 298.15 K, bond dissociation enthalpies in kJ/mol, ±2 kJ/mol)

CC(C)(C)C1CCC1CN + hydrogen peroxide, OO -> tert-butanol, CC(C)(C)O + NCC1CCC1O
Broken: C-C in CC(C)(C)C1CCC1CN 365.5, O-O in hydrogen peroxide, OO 209.5
Formed: C-O in tert-butanol, CC(C)(C)O 402.1, C-O in NCC1CCC1O 416.0
ΔH = 575.0 - 818.1 = -243.1 kJ/mol